# Tautomeric equilibria (computed, isolated molecules, 298.15 K, machine-learned potential, ±0.04 eV)

tautomer A,tautomer B,ΔH (A to B) (eV),ΔG (A to B) (eV),B at equilibrium (%)
CC(Cc1ccncc1)C(=O)N=C1CC=CC(P(C)C)=C1C(N)=O,CC(Cc1ccncc1)C(=O)Nc1cccc(P(C)C)c1C(N)=O,-1.641,-1.568,>99
CC(Cc1ccncc1)=C(O)N=C1C=CC=C(P(C)C)C1C(=N)O,CC(Cc1ccncc1)C(=O)Nc1cccc(P(C)C)c1C(N)=O,-2.586,-2.562,>99
CC(Cc1ccncc1)=C(O)N=C1C=CC=C(P(C)C)C1C(N)=O,CC(Cc1ccncc1)C(=O)Nc1cccc(P(C)C)c1C(N)=O,-1.960,-1.936,>99
CC(C=C1N=Nc2ccccc2N1)[Si](C)(C)C(O)=C1CCCC1N,CC(Cc1nnc2ccccc2n1)[Si](C)(C)C(=O)C1CCCC1N,-0.803,-0.788,>99
CC(C=C1N=Nc2ccccc2N1)[Si](C)(C)C(=O)C1CCCC1N,CC(Cc1nnc2ccccc2n1)[Si](C)(C)C(=O)C1CCCC1N,-0.807,-0.796,>99
CC(Cc1nnc2ccccc2n1)[Si](C)(C)C(O)=C1CCCC1N,CC(Cc1nnc2ccccc2n1)[Si](C)(C)C(=O)C1CCCC1N,-0.176,-0.187,>99
CC(C=C1N=c2ccccc2=NN1)[Si](C)(C)C(O)=C1CCCC1N,CC(Cc1nnc2ccccc2n1)[Si](C)(C)C(=O)C1CCCC1N,-0.978,-0.988,>99
CC(Cl)Oc1nc(=NC(O)=CCN)cc(CC(O)OC(F)(F)F)[nH]1,CC(Cl)Oc1nc(CC(O)OC(F)(F)F)cc(NC(=O)CCN)n1,-1.657,-1.647,>99
CC(Cl)OC1=NC(=CC(O)OC(F)(F)F)C=C(N=C(O)CCN)N1,CC(Cl)Oc1nc(CC(O)OC(F)(F)F)cc(NC(=O)CCN)n1,-1.341,-1.339,>99
CC(Cl)OC1=NC(N=C(O)CCN)=CC(=CC(O)OC(F)(F)F)N1,CC(Cl)Oc1nc(CC(O)OC(F)(F)F)cc(NC(=O)CCN)n1,-1.229,-1.214,>99
CC(Cl)OC1=NC(=CC(O)OC(F)(F)F)C=C(NC(O)=CCN)N1,CC(Cl)Oc1nc(CC(O)OC(F)(F)F)cc(NC(=O)CCN)n1,-1.935,-1.907,>99
CC(Cl)c1c(N(C)c2ccccc2S(C)(=O)=O)ncc2nn[nH]c12,CC(Cl)c1c(N(C)c2ccccc2S(C)(=O)=O)ncc2[nH]nnc12,0.122,0.139,<1
CC(Cl)c1c(N(C)c2ccccc2S(C)(=O)=O)ncc2n[nH]nc12,CC(Cl)c1c(N(C)c2ccccc2S(C)(=O)=O)ncc2[nH]nnc12,0.021,0.017,34
CC(Cl)c1c2nnnc-2c[nH]c1N(C)c1ccccc1S(C)(=O)=O,CC(Cl)c1c(N(C)c2ccccc2S(C)(=O)=O)ncc2[nH]nnc12,-0.442,-0.443,>99
CC(CN1N=CCC1=N)C(O)(C(F)=CN)N(O)c1nnn[nH]1,CC(Cn1nccc1N)C(O)(C(F)=CN)N(O)c1nnn[nH]1,-0.988,-0.925,>99
CC(Cn1nccc1N)C(O)(C(F)C=N)N(O)c1nnn[nH]1,CC(Cn1nccc1N)C(O)(C(F)=CN)N(O)c1nnn[nH]1,-0.274,-0.329,>99
CC(CN1N=CCC1=N)C(O)(C(F)C=N)N(O)c1nnn[nH]1,CC(Cn1nccc1N)C(O)(C(F)=CN)N(O)c1nnn[nH]1,-1.027,-1.030,>99
CC(Cn1nccc1N)C(O)(C(F)C=N)N(O)c1nn[nH]n1,CC(Cn1nccc1N)C(O)(C(F)=CN)N(O)c1nnn[nH]1,-0.290,-0.281,>99
CC(F)(CC=O)N1CCC(F)C(COc2c[nH]cn2)([N+](=O)[O-])C1,CC(F)(CC=O)N1CCC(F)C(COc2cnc[nH]2)([N+](=O)[O-])C1,0.050,0.049,13
CC(F)(C=CO)N1CCC(F)C(COc2c[nH]cn2)([N+](=O)[O-])C1,CC(F)(CC=O)N1CCC(F)C(COc2cnc[nH]2)([N+](=O)[O-])C1,-0.070,-0.094,97
CC(F)(C=CO)N1CCC(F)C(COc2cnc[nH]2)([N+](=O)[O-])C1,CC(F)(CC=O)N1CCC(F)C(COc2cnc[nH]2)([N+](=O)[O-])C1,-0.096,-0.160,>99